Proton affinities, calculated (isolated molecules, 298.15 K, ±0.6 kcal/mol)

**N#CCC(=O)c1cccc(CO)c1**

ion formed: atom, proton affinity (kcal/mol)
N#CCC(=[OH+])c1cccc(CO)c1: O, 200.6
N#CCC(=O)c1cccc(C[OH2+])c1: O, 198.0
[NH+]#CCC(=O)c1cccc(CO)c1: N, 194.7

**N#CCC(=O)c1cccc(Cc2ccccc2)c1**

N#CCC(=[OH+])c1cccc(Cc2ccccc2)c1: O, 201.4
[NH+]#CCC(=O)c1cccc(Cc2ccccc2)c1: N, 194.9

**N#CCC(=O)c1cccc(Cl)c1**

N#CCC(=[OH+])c1cccc(Cl)c1: O, 193.5
[NH+]#CCC(=O)c1cccc(Cl)c1: N, 190.4

**N#Cc1cccc(C(=O)CBr)c1**

N#Cc1cccc(C(=[OH+])CBr)c1: O, 195.0
[NH+]#Cc1cccc(C(=O)CBr)c1: N, 191.8

**N#Cc1cccc(C(=O)CC(N)=O)c1**

N#Cc1cccc(C(=O)CC(N)=[OH+])c1: O, 212.7
[NH+]#Cc1cccc(C(=O)CC(N)=O)c1: N, 195.2

**N#Cc1cccc(C(=O)CCO)c1**

N#Cc1cccc(C(=[OH+])CCO)c1: O, 205.7
[NH+]#Cc1cccc(C(=O)CCO)c1: N, 192.8